## Bond strengths (computed, gas phase, 298.15 K, machine-learned potential, ±0.6 kcal/mol)

### CSc1ccc2cc(Br)oc2c1

| bond | radicals formed | bond dissociation enthalpy (kcal/mol) |
| --- | --- | --- |
| C-S | methyl radical, [CH3] + [S]c1ccc2cc(Br)oc2c1 | 66.2 |
| C-S | C[S] + Brc1cc2cc[c]cc2o1 | 86.7 |
| C-Br | CSc1ccc2c[c]oc2c1 + bromine atom, [Br] | 86.2 |
| C-H | [CH2]Sc1ccc2cc(Br)oc2c1 + hydrogen atom, [H] | 94.0 |
| C-H | CSc1[c]cc2cc(Br)oc2c1 + hydrogen atom, [H] | 113.2 |
| C-H | CSc1c[c]c2cc(Br)oc2c1 + hydrogen atom, [H] | 113.6 |
| C-H | CSc1ccc2[c]c(Br)oc2c1 + hydrogen atom, [H] | 121.2 |
| C-H | CSc1[c]c2oc(Br)cc2cc1 + hydrogen atom, [H] | 114.9 |

### CSc1ccc2cc(C#N)oc2c1

| bond | radicals formed | bond dissociation enthalpy (kcal/mol) |
| --- | --- | --- |
| C-S | methyl radical, [CH3] + N#Cc1cc2ccc([S])cc2o1 | 67.8 |
| C-S | C[S] + N#Cc1cc2cc[c]cc2o1 | 87.2 |
| C-C | CSc1ccc2c[c]oc2c1 + [C]#N | 138.2 |
| C-H | [CH2]Sc1ccc2cc(C#N)oc2c1 + hydrogen atom, [H] | 94.4 |
| C-H | CSc1[c]cc2cc(C#N)oc2c1 + hydrogen atom, [H] | 113.6 |
| C-H | CSc1c[c]c2cc(C#N)oc2c1 + hydrogen atom, [H] | 113.9 |
| C-H | CSc1ccc2[c]c(C#N)oc2c1 + hydrogen atom, [H] | 121.1 |
| C-H | CSc1[c]c2oc(C#N)cc2cc1 + hydrogen atom, [H] | 115.2 |